# Conformers, calculated (gas phase, atoms numbered as in the SMILES, hydrogens last, machine-learned potential, ±0.004 eV)

## CS(=O)(=O)[C@H]1S[C@@H](B(O)O)[C@H](F)[C@H]1NN

conformer: shape | energy above the lowest (eV)
1: C1-S2-C5-S6 54°; S6-C7-B8-O9 66°; C7-B8-O9-H21 -2°; C7-B8-O10-H22 -2°; C11-C13-N14-N15 -174°; hydrogen bond O9-H···O4 1.89 Å | 0.000
2: C1-S2-C5-S6 -72°; S6-C7-B8-O9 -88°; C7-B8-O9-H21 178°; C7-B8-O10-H22 -178°; C11-C13-N14-N15 -164°; hydrogen bond N15-H···O4 2.11 Å | 0.142
3: C1-S2-C5-S6 -71°; S6-C7-B8-O9 -87°; C7-B8-O9-H21 177°; C7-B8-O10-H22 -177°; C11-C13-N14-N15 -167°; hydrogen bond N15-H···O4 2.18 Å | 0.206
4: C1-S2-C5-S6 35°; S6-C7-B8-O9 100°; C7-B8-O9-H21 -178°; C7-B8-O10-H22 178°; C11-C13-N14-N15 -82° | 0.280

## NC(=O)c1cc2ccc(CO)cc2o1

1: H15-N1-C2-O3 0°; N1-C2-C4-C5 179°; C8-C9-C10-O11 -53°; C9-C10-O11-H22 -56° | 0.000
2: H15-N1-C2-O3 -179°; N1-C2-C4-C5 -179°; C8-C9-C10-O11 179°; C9-C10-O11-H22 179° | 0.017
3: H15-N1-C2-O3 1°; N1-C2-C4-C5 -180°; C8-C9-C10-O11 -36°; C9-C10-O11-H22 172° | 0.048
4: H15-N1-C2-O3 10°; N1-C2-C4-C5 -14°; C8-C9-C10-O11 -54°; C9-C10-O11-H22 -57° | 0.158
5: H15-N1-C2-O3 -159°; N1-C2-C4-C5 14°; C8-C9-C10-O11 -36°; C9-C10-O11-H22 173° | 0.206